Interaction energies, calculated (isolated molecules, molecules kept rigid in the shapes that they have in contact, zero with the same shapes far apart, from a machine-learned potential, ±0.4 kJ/mol)

CCS(N)(=O)=O and Oc1ccccc1 (phenol), O···H:

distance (Å),energy (kJ/mol)
1.52,-20
1.72,-43
1.92,-48
2.12,-45
2.32,-39
2.62,-30
2.92,-22
3.42,-13
3.92,-7
4.92,-3
5.92,-1
7.92,0

C=C[P@@H]CS and CBr (bromomethane), S···Br:

distance (Å),energy (kJ/mol)
3.70,-11
3.90,-15
4.10,-16
4.30,-16
4.50,-14
4.80,-11
5.10,-9
5.60,-6
6.10,-4
7.10,-2
8.10,-1
10.10,0

F/C=C/Cl and CN(C)C (trimethylamine), C···C:

distance (Å),energy (kJ/mol)
3.39,-2
3.59,-5
3.79,-6
3.99,-5
4.19,-5
4.49,-4
4.79,-3
5.29,-1
5.79,-1
6.79,0
7.79,0
9.79,0

O=CCC1CC1 and CNC(C)=O (N-methylacetamide), O···C:

distance (Å),energy (kJ/mol)
2.59,-16
2.79,-27
2.99,-29
3.19,-28
3.39,-25
3.69,-20
3.99,-16
4.49,-10
4.99,-7
5.99,-3
6.99,-2
8.99,-1

C[S@@](=O)CBr and CC=O (acetaldehyde), O···C:

distance (Å),energy (kJ/mol)
2.43,-21
2.63,-31
2.83,-33
3.03,-32
3.23,-29
3.53,-23
3.83,-18
4.33,-12
4.83,-8
5.83,-4
6.83,-2
8.83,-1

CCCC=C=O and CNC (dimethylamine), C···C:

distance (Å),energy (kJ/mol)
3.09,-7
3.29,-14
3.49,-15
3.69,-14
3.89,-13
4.19,-10
4.49,-7
4.99,-5
5.49,-3
6.49,-1
7.49,-1
9.49,0